Distorted molecules: calculated positions (Å) and forces (eV/Å, ±0.009); atoms in the order of the SMILES, hydrogens last

## C[C@@H]1NC(=O)[C@@H]1c1ccc([N+](=O)[O-])cc1

Energy above the relaxed shape: 0.694 eV

25
positions, forces
C 1.013 -1.278 -1.924 -0.024 -0.021 0.000
C 2.026 -1.226 -0.805 0.016 -0.005 0.012
N 2.085 -2.433 0.026 0.000 -0.007 -0.002
C 1.689 -1.836 1.186 0.024 0.030 -0.050
O 1.478 -2.253 2.295 -0.018 -0.010 0.023
C 1.625 -0.456 0.502 0.144 0.122 -0.115
C 0.322 0.281 0.514 -0.941 -1.884 1.317
C -0.806 -0.364 1.187 -0.770 9.987 -5.445
C -2.024 0.433 1.084 1.273 -2.014 0.776
C -2.076 1.650 0.427 0.334 -0.291 0.062
N -3.352 2.374 0.374 -0.060 -0.041 0.052
O -3.370 3.447 -0.213 0.025 -0.052 0.018
O -4.318 1.861 0.919 0.015 0.035 -0.028
C -0.963 2.214 -0.179 0.003 0.044 -0.025
C 0.235 1.520 -0.126 -0.339 -0.211 0.212
H 1.310 -2.017 -2.668 0.001 -0.002 -0.002
H 0.028 -1.546 -1.543 0.023 0.010 -0.011
H 0.939 -0.310 -2.420 0.003 0.001 0.007
H 3.007 -0.931 -1.178 0.012 -0.005 -0.007
H 2.322 -3.389 -0.180 -0.002 0.005 0.004
H 2.433 0.186 0.850 0.045 -0.007 -0.001
H -0.749 -1.195 1.646 0.388 -5.767 3.208
H -2.912 0.038 1.550 -0.172 0.155 -0.039
H -1.049 3.169 -0.673 0.004 -0.006 0.005
H 1.116 1.946 -0.588 0.015 -0.066 0.029

## CS/C=C/[C@@H]1C[C@H]1c1cccs1

Energy above the relaxed shape: 3.905 eV

24
positions, forces
C 2.090 1.479 -4.542 -3.929 -0.083 1.433
S 2.278 0.056 -3.332 -0.334 1.130 -0.475
C 1.040 0.486 -2.098 10.633 -3.954 5.786
C 1.394 0.172 -0.702 -1.924 2.304 -7.095
C 0.262 0.484 0.128 1.260 -0.176 3.942
C 0.700 1.084 1.495 2.668 -1.402 0.699
C 0.504 -0.436 1.571 -7.565 5.172 -2.189
C -0.809 -0.994 1.976 -2.200 -0.313 0.229
C -2.060 -1.321 1.322 3.039 1.316 3.113
C -3.083 -1.635 2.275 -0.948 -1.243 -2.251
C -2.619 -1.663 3.570 -0.200 0.136 -1.013
S -0.978 -1.193 3.670 -0.534 -0.240 0.228
H 0.940 1.557 -4.823 2.192 -0.393 0.462
H 2.290 2.456 -4.117 0.552 -0.120 0.220
H 2.600 1.306 -5.437 1.016 -0.435 -1.089
H 0.225 0.716 -2.484 -7.561 2.173 -2.663
H 2.464 -0.068 -0.520 -1.225 0.135 0.487
H -0.754 0.824 -0.314 1.950 -1.132 0.999
H 1.891 1.196 1.711 -3.022 0.671 -0.973
H 0.023 1.765 2.051 0.569 -0.747 -0.373
H 1.165 -1.134 1.517 4.752 -3.397 -0.504
H -2.087 -1.111 0.300 -0.653 -0.151 -1.463
H -4.085 -2.018 1.796 1.790 0.916 1.745
H -3.170 -1.965 4.418 -0.325 -0.166 0.744